Computed conformers of COC(=O)[C@@H]1C=C(c2ccc(F)cc2)C1 (isolated molecules, atoms numbered as in the SMILES, hydrogens last, ±0.1 kcal/mol)

conformer: shape | relative energy (kcal/mol)
- 1: C1-O2-C3-O4 -1°; O2-C3-C5-C6 -82°; C6-C7-C8-C9 180° | 0.00
- 2: C1-O2-C3-O4 0°; O2-C3-C5-C6 -11°; C6-C7-C8-C9 -4° | 1.00
- 3: C1-O2-C3-O4 -1°; O2-C3-C5-C6 135°; C6-C7-C8-C9 179° | 1.07